Calculated electron affinities of radicals (gas phase, 298.15 K, from a machine-learned potential, ±0.5 kcal/mol)

{"radical": "[CH2]C(=O)CC=CCCl", "anion": "[CH2-]C(=O)CC=CCCl", "electron_affinity_kcal_per_mol": 51.2}
{"radical": "COCc1ncccc1C[O]", "anion": "COCc1ncccc1C[O-]", "electron_affinity_kcal_per_mol": 53.1}